**Computed reaction thermochemistry (gas phase, 298.15 K, ±0.8 kcal/mol)**

reaction                                                                           type                                             ΔH (kcal/mol)
C#Cc1ccc2cc(C)oc2c1 + ClCl → C#Cc1ccc2cc(CCl)oc2c1 + Cl                            chlorination of a saturated carbon               -24.8
C#Cc1ccc2cc(C3CC3)oc2c1 + O[N+](=O)[O-] → C#Cc1ccc2cc(C3CC3)oc2c1[N+](=O)[O-] + O  nitration of the aromatic ring with nitric acid  -22.0
C#Cc1ccc2cc(C=C)oc2c1 + O[N+](=O)[O-] → C#Cc1ccc2c([N+](=O)[O-])c(C=C)oc2c1 + O    nitration of the aromatic ring with nitric acid  -27.1
C#Cc1ccc2cc(C=O)oc2c1 + C → C#Cc1ccc2cc(C)oc2c1 + C=O                              exchange of groups with methane                  8.0
C#Cc1ccc2cc(CC)oc2c1 + ClCl → C#Cc1cc2oc(CC)cc2cc1Cl + Cl                          chlorination of the aromatic ring                -27.7
C#Cc1ccc2cc(CO)oc2c1 + O[N+](=O)[O-] → C#Cc1cc2oc(CO)cc2cc1[N+](=O)[O-] + O        nitration of the aromatic ring with nitric acid  -25.2